Computed conformers of O/N=C(\S)c1cccc(O)c1 (gas phase, atoms numbered as in the SMILES, hydrogens last, from a machine-learned potential, ±0.4 kJ/mol):

| conformer | shape | energy above the lowest (kJ/mol) |
| --- | --- | --- |
| 1 | H12-O1-N2-C3 -178°; N2-C3-S4-H13 6°; N2-C3-C5-C6 -157°; C8-C9-O10-H17 180° | 0.0 |
| 2 | H12-O1-N2-C3 -178°; N2-C3-S4-H13 5°; N2-C3-C5-C6 26°; C8-C9-O10-H17 0° | 2.0 |
| 3 | H12-O1-N2-C3 178°; N2-C3-S4-H13 172°; N2-C3-C5-C6 141°; C8-C9-O10-H17 -179° | 5.1 |
| 4 | H12-O1-N2-C3 -179°; N2-C3-S4-H13 -171°; N2-C3-C5-C6 38°; C8-C9-O10-H17 -1° | 6.8 |
| 5 | H12-O1-N2-C3 179°; N2-C3-S4-H13 172°; N2-C3-C5-C6 140°; C8-C9-O10-H17 0° | 7.0 |